Calculated bond lengths and angles (isolated molecules, atoms numbered as in the SMILES, hydrogens last):

**CS(=O)(=O)[C@@H]1CCC[C@@H](S(C)(=O)=O)N1**

bond,length (Å)
C1-S2,1.764
S2=O3,1.439
S2=O4,1.432
S2-C5,1.789
C5-C6,1.523
C6-C7,1.526
C7-C8,1.525
C8-C9,1.531
C9-S10,1.804
S10-C11,1.766
S10=O12,1.434
S10=O13,1.438
C9-N14,1.455
N14-C5,1.461

angle,value (degrees)
C1-S2-O3,108.2
C1-S2-O4,108.5
C1-S2-C5,103.7
O3-S2-O4,120.1
O3-S2-C5,107.1
O4-S2-C5,108.0
S2-C5-C6,110.0
S2-C5-N14,106.6
C6-C5-N14,114.5
C5-C6-C7,108.3
C6-C7-C8,110.6
C7-C8-C9,112.6
C8-C9-S10,110.6
C8-C9-N14,115.9

**CS(=O)(=O)[C@@H]1CCC[C@H](S)N1**

bond,length (Å)
C1-S2,1.765
S2=O3,1.434
S2=O4,1.437
S2-C5,1.791
C5-C6,1.519
C6-C7,1.525
C7-C8,1.526
C8-C9,1.520
C9-S10,1.807
C9-N11,1.460
N11-C5,1.453

angle,value (degrees)
C1-S2-O3,108.9
C1-S2-O4,107.7
C1-S2-C5,105.1
O3-S2-O4,120.2
O3-S2-C5,107.6
O4-S2-C5,106.4
S2-C5-C6,113.0
S2-C5-N11,108.2
C6-C5-N11,111.0
C5-C6-C7,109.2
C6-C7-C8,110.5
C7-C8-C9,110.3
C8-C9-S10,113.4
C8-C9-N11,109.6

**CS[C@@H]1CCC[C@@H](Br)N1**

bond,length (Å)
C1-S2,1.800
S2-C3,1.844
C3-C4,1.523
C4-C5,1.526
C5-C6,1.529
C6-C7,1.512
C7-Br8,1.951
C7-N9,1.445
N9-C3,1.450

angle,value (degrees)
C1-S2-C3,98.9
S2-C3-C4,108.0
S2-C3-N9,115.6
C4-C3-N9,109.5
C3-C4-C5,111.3
C4-C5-C6,110.5
C5-C6-C7,109.2
C6-C7-Br8,110.8
C6-C7-N9,110.0
Br8-C7-N9,107.7
C7-N9-C3,113.3

**CS[C@@H]1CCC[C@H](C(C)(C)C)N1**

bond,length (Å)
C1-S2,1.801
S2-C3,1.815
C3-C4,1.518
C4-C5,1.524
C5-C6,1.525
C6-C7,1.525
C7-C8,1.545
C8-C9,1.532
C8-C10,1.528
C8-C11,1.529
C7-N12,1.466
N12-C3,1.452

angle,value (degrees)
C1-S2-C3,99.1
S2-C3-C4,113.1
S2-C3-N12,106.1
C4-C3-N12,109.8
C3-C4-C5,109.6
C4-C5-C6,110.2
C5-C6-C7,110.8
C6-C7-C8,114.5
C6-C7-N12,108.4
C8-C7-N12,110.4
C7-C8-C9,109.3
C7-C8-C10,111.8
C7-C8-C11,109.4
C9-C8-C10,108.9

**CS[C@@H]1CCC[C@@H](C(C)=O)N1**

bond,length (Å)
C1-S2,1.800
S2-C3,1.849
C3-C4,1.526
C4-C5,1.527
C5-C6,1.528
C6-C7,1.526
C7-C8,1.516
C8-C9,1.505
C8=O10,1.212
C7-N11,1.445
N11-C3,1.437

angle,value (degrees)
C1-S2-C3,98.4
S2-C3-C4,108.0
S2-C3-N11,115.7
C4-C3-N11,109.0
C3-C4-C5,111.7
C4-C5-C6,111.4
C5-C6-C7,109.1
C6-C7-C8,115.2
C6-C7-N11,108.7
C8-C7-N11,109.4
C7-C8-C9,117.4
C7-C8-O10,120.7
C9-C8-O10,121.8
C7-N11-C3,114.4

**CS[C@@H]1CCC[C@H](C(C)=O)N1**

bond,length (Å)
C1-S2,1.804
S2-C3,1.807
C3-C4,1.522
C4-C5,1.527
C5-C6,1.526
C6-C7,1.526
C7-C8,1.520
C8-C9,1.507
C8=O10,1.210
C7-N11,1.447
N11-C3,1.452

angle,value (degrees)
C1-S2-C3,101.1
S2-C3-C4,113.9
S2-C3-N11,110.5
C4-C3-N11,108.9
C3-C4-C5,110.5
C4-C5-C6,111.2
C5-C6-C7,109.3
C6-C7-C8,114.3
C6-C7-N11,109.2
C8-C7-N11,109.6
C7-C8-C9,117.3
C7-C8-O10,120.9
C9-C8-O10,121.8
C7-N11-C3,112.7